Geometry, calculated (gas phase, Å, at the energy minimum)

C#CCCC[C@@H](F)Br, C6H8BrF

Rotational constants (GHz): 2.363, 0.726, 0.638

16
C#CCCC[C@@H](F)Br
H 1.6954 -1.1580 0.0531
H -0.3755 -1.9970 1.0511
H -2.3020 1.8742 -2.3281
Br 1.3297 -0.1320 2.7618
C -1.3869 1.4976 -1.9440
H 1.6645 0.5280 -1.7654
C 0.7494 -0.8662 -0.4022
H 1.2850 1.2231 -0.2097
F -1.3634 -0.2266 2.5983
H 0.5502 -1.5628 -1.2162
C -0.3748 -0.9976 0.6167
C 0.9101 0.5452 -0.9789
H -1.3388 -0.8446 0.1263
C -0.3265 0.0008 1.7423
H -0.3790 1.0352 1.4164
C -0.3372 1.0809 -1.5218

NC(=O)c1cccc(NCc2ccccc2)c1, C14H14N2O

Rotational constants (GHz): 1.283, 0.201, 0.194

31
NC(=O)c1cccc(NCc2ccccc2)c1
C -0.3230 2.0124 1.1121
C 1.2166 -3.6240 0.2790
C -0.2360 -4.1523 -1.5622
C -0.1326 0.6565 -0.8675
C 0.9304 -4.3925 -0.8442
C 0.7580 2.9065 -0.8511
H 2.1804 4.8510 0.1441
C -0.5644 0.8021 0.4552
C 0.5175 1.7075 -1.5060
C 0.5377 4.3083 1.2605
H 1.7017 5.9509 1.3716
N -1.2006 -0.2251 1.1401
O -0.1062 4.5542 2.2638
H -1.7254 0.0931 1.9355
C 0.3337 3.0526 0.4722
H -2.5433 -1.7740 1.0845
H -0.4624 -4.7383 -2.4419
H -2.0103 -2.9563 -1.7229
H -0.2936 -0.2710 -1.3966
N 1.4733 5.1763 0.7750
H 2.1255 -3.8009 0.8370
C -1.1084 -3.1494 -1.1549
H 0.8320 1.5836 -2.5327
H 1.2293 3.7218 -1.3805
H -2.3613 -0.9576 -0.4621
C -1.8121 -1.3183 0.4159
H -0.6509 2.1632 2.1325
H 0.5678 -2.0109 1.5478
H 1.6142 -5.1667 -1.1624
C -0.8293 -2.3803 -0.0272
C 0.3418 -2.6222 0.6852

CN(C)/C=C\CCC#N, C7H12N2

Rotational constants (GHz): 2.234, 1.210, 0.983

21
CN(C)/C=C\CCC#N
C 0.7591 1.3984 -1.6614
C -1.7492 -0.0936 0.4692
H -0.4185 1.8824 1.8870
H -0.5537 -0.9630 -1.5441
H -2.6579 0.1633 1.0113
H 2.0569 -1.5570 -0.0237
H -1.5902 0.6638 -0.3062
H 0.1365 0.7337 3.1172
H 1.2294 -0.7417 1.9192
H -1.5953 0.9946 2.8776
C 0.5260 -1.0601 -1.5007
H 2.2409 0.0558 -2.2321
H 0.7861 -1.9666 -2.0487
N -0.6663 -0.1711 1.4211
C 0.5657 -0.6798 1.0636
H 0.8466 0.1254 -3.3069
C 1.1536 0.1244 -2.2609
C -0.6333 0.9241 2.3720
H -1.8993 -1.0661 0.0061
C 1.0581 -1.1443 -0.1015
N 0.4047 2.3775 -1.1581

O=C(CCc1ccccc1)/N=C\CCl, C11H12ClNO

Rotational constants (GHz): 0.661, 0.626, 0.398

26
O=C(CCc1ccccc1)/N=C\CCl
C 0.3352 -0.2865 -2.1599
H -1.7457 -2.8599 -2.0689
C 1.5637 0.6139 0.9336
H -0.1877 1.5824 -2.9914
O 1.5127 -0.5435 -2.0651
C -0.7310 1.2980 1.0998
C -0.2320 1.1076 -2.0086
C 0.4708 1.2856 0.3880
H 2.3138 -0.5543 2.5683
C 0.5528 1.9174 -0.9769
H -1.2857 1.0369 -1.7370
Cl -2.0688 -2.6444 0.7066
H -1.7815 0.6616 2.8573
C -1.0320 -2.1223 -1.7111
H 1.5933 1.9831 -1.2902
H 2.4918 0.5798 0.3797
H 0.0826 -3.0498 -0.1396
C -0.6319 -2.2398 -0.2684
C 1.4580 -0.0340 2.1610
C 0.2543 -0.0224 2.8569
H 0.1696 -0.5310 3.8066
C -0.8419 0.6482 2.3234
H 0.1477 2.9297 -0.9471
H -0.2078 -1.3202 0.1254
H -1.5890 1.8174 0.6900
N -0.6113 -1.2533 -2.5323

COc1nncc(/N=C(\C)n2ncnc2O[C@@H](C)C=O)n1, C11H13N7O3

Rotational constants (GHz): 0.596, 0.159, 0.138

34
COc1nncc(/N=C(\C)n2ncnc2O[C@@H](C)C=O)n1
N 0.0644 -0.2569 0.2912
H -1.0919 1.2201 -3.8729
N -1.7986 3.4315 -0.0541
C 0.0526 0.6347 1.1966
C -1.3834 3.7558 1.2084
H -1.6133 4.6992 1.6710
H 4.5713 -4.3149 0.0435
C -3.7473 1.8333 -1.7858
O -4.0739 1.3011 -0.7591
H 1.4498 1.3052 2.6482
N 2.0731 -1.3975 0.6934
H -0.9315 -2.6969 -0.0053
H -2.1082 2.9992 -2.4685
H 4.2480 -4.4493 1.7777
N 2.0923 -3.7852 0.5211
H -2.2735 0.0482 -3.2694
C 0.6437 0.5789 2.5682
C 0.1248 -2.6600 0.2145
N -0.6272 1.8275 0.9050
O 3.9655 -2.5552 0.9685
H 5.6873 -3.5527 1.2128
H -4.4913 2.2633 -2.4803
C 4.6552 -3.8076 1.0009
C -2.1069 1.0974 -3.5048
H -2.8010 1.4001 -4.2872
C -2.3152 1.9460 -2.2678
C 0.7820 -1.4295 0.4381
O -1.4140 1.4583 -1.2748
H -0.1104 0.8499 3.3023
N -0.6827 2.8448 1.8308
N 0.7737 -3.8005 0.2682
C -1.3123 2.2281 -0.2077
H 1.0384 -0.4111 2.7626
C 2.6607 -2.6052 0.7148